# Electron affinities of radicals, calculated (gas phase, 298.15 K, ±0.4 kcal/mol)

radical	anion	electron affinity (kcal/mol)
[O]B(O)CCN=O	O=NCCB([O-])O	74.5